# Calculated conformers of N#Cc1nnc(C[C@H](F)[C@@H](Oc2n[nH]nc2NC(F)F)C(=O)O)o1 (isolated molecules, atoms numbered as in the SMILES, hydrogens last, ±0.1 kcal/mol)

conformer: shape | energy above the lowest (kcal/mol)
- 1: N5-C6-C7-C8 18°; C6-C7-C8-F9 -174°; C7-C8-C10-O11 52°; C8-C10-O11-C12 -119°; C10-O11-C12-N13 39° | 0.00
- 2: N5-C6-C7-C8 18°; C6-C7-C8-F9 178°; C7-C8-C10-O11 47°; C8-C10-O11-C12 -132°; C10-O11-C12-N13 75° | 1.14
- 3: N5-C6-C7-C8 46°; C6-C7-C8-F9 161°; C7-C8-C10-O11 36°; C8-C10-O11-C12 -148°; C10-O11-C12-N13 -13° | 1.34
- 4: N5-C6-C7-C8 -78°; C6-C7-C8-F9 -60°; C7-C8-C10-O11 55°; C8-C10-O11-C12 -166°; C10-O11-C12-N13 26° | 2.20
- 5: N5-C6-C7-C8 -63°; C6-C7-C8-F9 -61°; C7-C8-C10-O11 -59°; C8-C10-O11-C12 -172°; C10-O11-C12-N13 30° | 3.16